**Calculated enthalpies of isomers of C5H9NO4 (isolated molecules, 298.15 K, ±0.2 kcal/mol)**

isomer: ΔH relative to the lowest isomer listed (kcal/mol)
O=[N+]([O-])/C=C(\O)CCCO: 0.0
O=[N+]([O-])/C=C(/O)CCCO: 6.4